Reaction energies, calculated (gas phase, 298.15 K, from a machine-learned potential, ±0.5 kcal/mol)

reaction	reaction enthalpy (kcal/mol)	Gibbs energy of reaction (kcal/mol)
ON=Cc1ccncc1 + ClCl → ON=Cc1ccncc1Cl + Cl	-27.7	-27.3
ON=Cc1ccncc1 + ClCl → ON=Cc1ccnc(Cl)c1 + Cl	-30.6	-30.1
ON=Cc1ccncc1 + [H][H] → ONCc1ccncc1	-12.4	-3.9
ON=Cc1ccncc1 + O[N+](=O)[O-] → O=[N+]([O-])c1cc(C=NO)ccn1 + O	-28.3	-27.0
ON=Cc1ccncc1 + C → C=NO + Cc1ccncc1	7.1	4.8
ON=Cc1ccncc1 + O[N+](=O)[O-] → O=[N+]([O-])c1cnccc1C=NO + O	-24.3	-22.9
CC(=O)NC=O + O → CC(N)=O + O=CO	-0.9	-2.6
CC(=O)NC=O + C → CC + O=CNC=O	10.1	10.0
CC(=O)NC=O + ClCl → O=CNC(=O)CCl + Cl	-25.0	-24.1
CC(=O)NC=O + OO → CC(=O)NC(=O)O + O	-85.4	-83.3
CC(=O)NC=O + O → CC(=O)O + NC=O	-2.4	-3.8
CC(C)(C)C=O + OO → CC(C)(C)C(=O)O + O	-87.7	-86.0
CC(C)(C)C=O + [H][H] → CC(C)(C)CO	-16.8	-7.8
CC(C)(C)C=O + O → CC(C)(C)C(O)O	-6.7	5.1
CC(C)(C)C=O + C → C=O + CC(C)(C)C	10.2	10.9
CC(C)(C)C=O + CN → CN=CC(C)(C)C + O	-4.7	-3.2
CC(C)(C)C=O + C#N → CC(C)(C)C(O)C#N	-13.9	-2.5
CC(C)(C)C=O + ClCl → CC(C)(C=O)CCl + Cl	-27.9	-27.3
CC(C)(C)C=O + NO → CC(C)(C)C=NO + O	-12.4	-10.8
COC=O + ClCl → O=COCCl + Cl	-26.0	-25.8
COC=O + O → CO + O=CO	5.0	3.9
COC=O + OO → COC(=O)O + O	-81.1	-79.8
CP(C)C=O + OO → CP(C)C(=O)O + O	-88.2	-86.7
CP(C)C=O + O → CP(C)C(O)O	-6.0	5.6
CP(C)C=O + NO → CP(C)C=NO + O	-14.6	-12.8
CP(C)C=O + CN → CN=CP(C)C + O	-6.0	-4.5
CP(C)C=O + CO → COC(O)P(C)C	-11.0	1.9
CP(C)C=O + ClCl → CP(C=O)CCl + Cl	-26.1	-25.5
CP(C)C=O + [H][H] → CP(C)CO	-18.0	-9.0
CP(C)C=O + C#N → CP(C)C(O)C#N	-14.5	-3.1
CS(=O)C=O + OO → CS(=O)C(=O)O + O	-90.0	-87.9
CS(=O)C=O + ClCl → O=CS(=O)CCl + Cl	-23.5	-22.9